**Conformers, calculated (gas phase, atoms numbered as in the SMILES, hydrogens last, ±0.4 kJ/mol)**

**O=C(CBr)c1ccn(C(F)(F)F)c1/N=N/c1ccccc1**

conformer: shape, energy above the lowest (kJ/mol)
- 1: O1-C2-C3-Br4 -108°; O1-C2-C5-C6 9°; C7-N8-C9-F10 124°; N8-C13-N14-N15 -7°; N14-N15-C16-C17 165°, 0.0
- 2: O1-C2-C3-Br4 -105°; O1-C2-C5-C6 7°; C7-N8-C9-F10 -119°; N8-C13-N14-N15 1°; N14-N15-C16-C17 -14°, 0.1
- 3: O1-C2-C3-Br4 116°; O1-C2-C5-C6 160°; C7-N8-C9-F10 -111°; N8-C13-N14-N15 -19°; N14-N15-C16-C17 6°, 16.3
- 4: O1-C2-C3-Br4 94°; O1-C2-C5-C6 -151°; C7-N8-C9-F10 1°; N8-C13-N14-N15 -151°; N14-N15-C16-C17 -177°, 16.3

**O=C(CBr)c1cnns1**

- 1: O1-C2-C3-Br4 -109°; O1-C2-C5-C6 -178°, 0.0
- 2: O1-C2-C3-Br4 112°; O1-C2-C5-C6 7°, 1.8
- 3: O1-C2-C3-Br4 1°; O1-C2-C5-C6 -180°, 6.2
- 4: O1-C2-C3-Br4 1°; O1-C2-C5-C6 -1°, 7.9

**O=C(CBr)c1nn[nH]n1**

- 1: O1-C2-C3-Br4 -104°; O1-C2-C5-N6 -167°, 0.0
- 2: O1-C2-C3-Br4 -105°; O1-C2-C5-N6 11°, 3.1
- 3: O1-C2-C3-Br4 0°; O1-C2-C5-N6 180°, 3.6
- 4: O1-C2-C3-Br4 -1°; O1-C2-C5-N6 1°, 7.4

**O=C(CC#CCSc1nnn(CO)n1)c1ccccc1**

- 1: O1-C2-C3-C4 -114°; C5-C6-S7-C8 68°; C6-S7-C8-N9 -171°; N10-N11-C12-O13 -112°; N11-C12-O13-H27 -72°, 0.0
- 2: O1-C2-C3-C4 117°; C5-C6-S7-C8 -65°; C6-S7-C8-N9 -17°; N10-N11-C12-O13 -103°; N11-C12-O13-H27 -68°, 6.1
- 3: O1-C2-C3-C4 111°; C5-C6-S7-C8 65°; C6-S7-C8-N9 -168°; N10-N11-C12-O13 -89°; N11-C12-O13-H27 70°, 10.0
- 4: O1-C2-C3-C4 -101°; C5-C6-S7-C8 -55°; C6-S7-C8-N9 155°; N10-N11-C12-O13 82°; N11-C12-O13-H27 -70°, 14.3
- 5: O1-C2-C3-C4 -3°; C5-C6-S7-C8 55°; C6-S7-C8-N9 -144°; N10-N11-C12-O13 -91°; N11-C12-O13-H27 70°, 15.0

**O=C(C/C(=C\F)NO)c1cnno1**

- 1: O1-C2-C3-C4 -8°; C2-C3-C4-C5 -122°; C3-C4-N7-O8 -177°; C4-N7-O8-H18 -123°; O1-C2-C9-C10 2°; hydrogen bond N7-H···O1 2.21 Å, 0.0
- 2: O1-C2-C3-C4 -78°; C2-C3-C4-C5 -104°; C3-C4-N7-O8 -164°; C4-N7-O8-H18 -126°; O1-C2-C9-C10 172°, 4.5
- 3: O1-C2-C3-C4 -102°; C2-C3-C4-C5 -125°; C3-C4-N7-O8 61°; C4-N7-O8-H18 -114°; O1-C2-C9-C10 -178°, 4.6
- 4: O1-C2-C3-C4 -112°; C2-C3-C4-C5 -124°; C3-C4-N7-O8 169°; C4-N7-O8-H18 124°; O1-C2-C9-C10 9°, 6.4
- 5: O1-C2-C3-C4 -112°; C2-C3-C4-C5 -119°; C3-C4-N7-O8 169°; C4-N7-O8-H18 125°; O1-C2-C9-C10 -173°, 6.9

**O=C(C/C(=C/c1c[nH]cn1)c1ncco1)[C@H]1CC[C@H]2CC[C@H]2NC1**

- 1: O1-C2-C3-C4 -148°; C2-C3-C4-C5 -118°; C4-C5-C6-C7 1°; C3-C4-C11-N12 180°; O1-C2-C16-C17 -108°; hydrogen bond N23-H···O1 2.18 Å, 0.0
- 2: O1-C2-C3-C4 135°; C2-C3-C4-C5 109°; C4-C5-C6-C7 -3°; C3-C4-C11-N12 -179°; O1-C2-C16-C17 -82°; hydrogen bond N23-H···O1 2.14 Å, 1.6
- 3: O1-C2-C3-C4 -155°; C2-C3-C4-C5 -113°; C4-C5-C6-C7 2°; C3-C4-C11-N12 -180°; O1-C2-C16-C17 -103°, 7.4
- 4: O1-C2-C3-C4 -10°; C2-C3-C4-C5 111°; C4-C5-C6-C7 10°; C3-C4-C11-N12 -9°; O1-C2-C16-C17 -77°; hydrogen bond N23-H···O1 2.15 Å, 9.1
- 5: O1-C2-C3-C4 -119°; C2-C3-C4-C5 -120°; C4-C5-C6-C7 -11°; C3-C4-C11-N12 -73°; O1-C2-C16-C17 -88°; hydrogen bond N23-H···O1 2.17 Å, 14.5